## Reaction enthalpies from bond strengths, computed (isolated molecules, 298.15 K, bond dissociation enthalpies in kcal/mol, machine-learned potential, ±0.5 kcal/mol)

C=CCC(C)CCC + water, O -> C=CCC(C)CCCO + hydrogen, [H][H]: ΔH 22.0 kcal/mol
  broken: C-H in C=CCC(C)CCC 101.4, O-H in water, O 118.6
  formed: C-O in C=CCC(C)CCCO 93.9, H-H in hydrogen, [H][H] 104.1

C=CCC(C)CCN + chloromethane, CCl -> methane, C + C=CCC(C)C(Cl)CN: ΔH -8.0 kcal/mol
  broken: H-C in C=CCC(C)CCN 99.1, C-Cl in chloromethane, CCl 83.6
  formed: H-C in methane, C 104.7, C-Cl in C=CCC(C)C(Cl)CN 86.0

C=CCC(C)CNC(C)=O + hydrogen peroxide, OO -> methanol, CO + C=CCC(O)CNC(C)=O: ΔH -51.1 kcal/mol
  broken: C-C in C=CCC(C)CNC(C)=O 89.3, O-O in hydrogen peroxide, OO 50.1
  formed: C-O in methanol, CO 91.8, C-O in C=CCC(O)CNC(C)=O 98.7